## Electron affinities of radicals (calculated, isolated molecules, 298.15 K, from a machine-learned potential, ±0.02 eV)

radical: anion; electron affinity (eV)
C=Cc1cccc(C(=O)[CH]O)c1: C=Cc1cccc(C(=O)[CH-]O)c1; 1.814
C=Cc1cccc(C(=O)C[O])c1: C=Cc1cccc(C(=O)C[O-])c1; 2.546
[O]c1ccc2ccc(-c3ccccc3)cc2n1: [O-]c1ccc2ccc(-c3ccccc3)cc2n1; 3.048